Calculated electron affinities of radicals (isolated molecules, 298.15 K, machine-learned potential, ±2 kJ/mol)

| radical | anion | electron affinity (kJ/mol) |
| --- | --- | --- |
| [S]c1ccc2cccnc2c1 | [S-]c1ccc2cccnc2c1 | 254.6 |